## Heats of reaction (computed, gas phase, 298.15 K, from a machine-learned potential, ±0.8 kcal/mol)

reaction: ΔH (kcal/mol)
COC(=O)C(O)C(=O)OCC(C)=O + chlorine (ClCl) ⇌ COC(=O)C(O)C(=O)OC(Cl)C(C)=O + hydrogen chloride (Cl): -26.0
COC(=O)C(O)C(=O)OCC(C)=O + water (O) ⇌ CC(=O)CO + COC(=O)C(O)C(=O)O: 1.1
COC(=O)C(O)C(=O)OCC(C)=O + methane (C) ⇌ ethane (CC) + COC(=O)C(O)C(=O)OCC=O: 11.0
COC(=O)C(O)C(=O)OCC(C)=O + methanol (CO) ⇌ COC(=O)C(O)C(=O)OCC(C)(O)OC: -9.8